## Calculated vibrations (gas phase, harmonic)

### C=Cc1nn(B(O)O)cc1/N=N\c1cc(O)no1, C8H8BN5O4

Frequencies (harmonic, cm-1): 25, 44, 69, 82, 114, 117, 128, 159, 181, 197, 242, 281, 305, 340, 361, 401, 428, 446, 503, 517, 527, 566, 580, 610, 618, 649, 668, 686, 686, 709, 729, 736, 771, 809, 835, 877, 947, 964, 974, 993, 1016, 1023, 1041, 1043, 1066, 1121, 1140, 1216, 1231, 1252, 1297, 1318, 1337, 1404, 1430, 1479, 1503, 1510, 1514, 1533, 1558, 1574, 1642, 1692, 3156, 3182, 3248, 3276, 3298, 3786, 3799, 3882
Zero-point energy: 4.925 eV
Entropy at 298.15 K (vibrations below 60 cm^-1 counted as 60): 529.4 J/(mol K)
Rotational constants (GHz): 0.897, 0.234, 0.226

### C=Cc1nnc(B(O)O)nc1NS(=O)(=O)c1ccccc1Br, C11H10BBrN4O4S

Frequencies (harmonic, cm-1): 14, 18, 36, 49, 67, 76, 91, 112, 134, 143, 152, 179, 207, 233, 257, 273, 291, 303, 334, 344, 372, 410, 427, 445, 452, 473, 497, 519, 561, 563, 588, 600, 611, 650, 660, 664, 676, 689, 720, 745, 752, 773, 809, 838, 873, 893, 976, 985, 999, 1010, 1013, 1043, 1046, 1057, 1066, 1075, 1108, 1129, 1154, 1170, 1182, 1215, 1245, 1280, 1312, 1330, 1334, 1351, 1419, 1450, 1460, 1471, 1477, 1489, 1509, 1551, 1597, 1613, 1625, 1676, 3161, 3171, 3197, 3208, 3215, 3221, 3262, 3595, 3813, 3816
Zero-point energy: 5.992 eV
Entropy at 298.15 K (vibrations below 60 cm^-1 counted as 60): 620.9 J/(mol K)
Rotational constants (GHz): 0.263, 0.209, 0.160

### C=Cc1nnc(C#N)o1, C5H3N3O

Frequencies (harmonic, cm-1): 111, 125, 137, 232, 274, 461, 472, 542, 580, 594, 704, 716, 791, 970, 984, 1012, 1012, 1045, 1065, 1264, 1311, 1399, 1441, 1558, 1564, 1696, 2304, 3168, 3217, 3267
Zero-point energy: 2.109 eV
Entropy at 298.15 K (vibrations below 60 cm^-1 counted as 60): 360.0 J/(mol K)
Rotational constants (GHz): 4.365, 1.103, 0.880

### C=Cc1nnc(C=C)n1B(O)O, C6H8BN3O2

Frequencies (harmonic, cm-1): 45, 53, 86, 93, 169, 183, 242, 262, 317, 362, 373, 396, 524, 562, 580, 593, 604, 641, 686, 704, 743, 762, 789, 962, 970, 1016, 1020, 1021, 1024, 1047, 1051, 1090, 1104, 1166, 1300, 1313, 1346, 1357, 1434, 1457, 1468, 1474, 1530, 1550, 1676, 1684, 3158, 3162, 3168, 3233, 3260, 3263, 3847, 3867
Zero-point energy: 4.078 eV
Entropy at 298.15 K (vibrations below 60 cm^-1 counted as 60): 444.2 J/(mol K)
Rotational constants (GHz): 1.337, 0.828, 0.522